## Reaction enthalpies from bond strengths, calculated (gas phase, 298.15 K, bond dissociation enthalpies in kJ/mol, machine-learned potential, ±3 kJ/mol)

CCc1cccc(C(=O)NCN(C)C)c1 + ammonia, N → CN(C)N + CCc1cccc(C(=O)NC)c1; broken N-C in CCc1cccc(C(=O)NCN(C)C)c1 316, N-H in ammonia, N 449; formed N-N in CN(C)N 261, C-H in CCc1cccc(C(=O)NC)c1 390; ΔH 765 - 651 = 114 kJ/mol